**Reaction enthalpies from bond strengths (computed, gas phase, 298.15 K, bond dissociation enthalpies in kJ/mol, ±2 kJ/mol)**

NCCOC(=O)CO + C → CC(O)C(=O)OCCN + [H][H]: ΔH 38.4 kJ/mol
  broken: C-H in NCCOC(=O)CO 355.1, C-H in C 438.0
  formed: C-C in CC(O)C(=O)OCCN 319.3, H-H in [H][H] 435.4